**Computed proton affinities of CC(C)n1nnc(NCOCn2nnc(N)n2)n1 (isolated molecules, 298.15 K, from a machine-learned potential, ±3 kJ/mol)**

{"ion_formed": "CC(C)n1n[nH+]c(NCOCn2nnc(N)n2)n1", "atom": "N", "proton_affinity_kj_per_mol": 958}
{"ion_formed": "CC(C)n1nnc(NCOCn2nnc(N)[nH+]2)n1", "atom": "N", "proton_affinity_kj_per_mol": 936}
{"ion_formed": "CC(C)n1nnc(NCOCn2n[nH+]c(N)n2)n1", "atom": "N", "proton_affinity_kj_per_mol": 934}
{"ion_formed": "CC(C)n1nnc(NCOCn2nnc(N)n2)[nH+]1", "atom": "N", "proton_affinity_kj_per_mol": 919}
{"ion_formed": "CC(C)n1nnc(NCOCn2nnc([NH3+])n2)n1", "atom": "N", "proton_affinity_kj_per_mol": 900}
{"ion_formed": "CC(C)n1nnc(NCOCn2nc(N)n[nH+]2)n1", "atom": "N", "proton_affinity_kj_per_mol": 898}
{"ion_formed": "CC(C)n1nnc([NH2+]COCn2nnc(N)n2)n1", "atom": "N", "proton_affinity_kj_per_mol": 884}
{"ion_formed": "CC(C)n1nc(NCOCn2nnc(N)n2)n[nH+]1", "atom": "N", "proton_affinity_kj_per_mol": 880}